## Conformers (computed, gas phase, atoms numbered as in the SMILES, hydrogens last, ±0.4 kJ/mol)

### O=[N+]([O-])COCCc1ccccc1

| conformer | shape | ΔE (kJ/mol) |
| --- | --- | --- |
| 1 | O1-N2-C4-O5 -172°; N2-C4-O5-C6 -80°; C4-O5-C6-C7 -104°; O5-C6-C7-C8 63°; C6-C7-C8-C9 82° | 0.00 |
| 2 | O1-N2-C4-O5 -2°; N2-C4-O5-C6 -78°; C4-O5-C6-C7 -179°; O5-C6-C7-C8 180°; C6-C7-C8-C9 -89° | 0.77 |
| 3 | O1-N2-C4-O5 -179°; N2-C4-O5-C6 79°; C4-O5-C6-C7 180°; O5-C6-C7-C8 -179°; C6-C7-C8-C9 84° | 0.96 |
| 4 | O1-N2-C4-O5 -83°; N2-C4-O5-C6 -73°; C4-O5-C6-C7 -165°; O5-C6-C7-C8 67°; C6-C7-C8-C9 92° | 10.15 |
| 5 | O1-N2-C4-O5 69°; N2-C4-O5-C6 71°; C4-O5-C6-C7 -99°; O5-C6-C7-C8 -180°; C6-C7-C8-C9 89° | 11.93 |

### O=C(C[SiH3])Cc1ccncc1

| conformer | shape | ΔE (kJ/mol) |
| --- | --- | --- |
| 1 | O1-C2-C3-Si4 81°; O1-C2-C5-C6 -115°; C2-C5-C6-C7 66° | 0.00 |
| 2 | O1-C2-C3-Si4 -81°; O1-C2-C5-C6 118°; C2-C5-C6-C7 107° | 0.05 |
| 3 | O1-C2-C3-Si4 90°; O1-C2-C5-C6 107°; C2-C5-C6-C7 114° | 0.82 |
| 4 | O1-C2-C3-Si4 -88°; O1-C2-C5-C6 -105°; C2-C5-C6-C7 65° | 0.88 |
| 5 | O1-C2-C3-Si4 -86°; O1-C2-C5-C6 10°; C2-C5-C6-C7 -85° | 4.09 |

### C=C(C)C[C@@H](S)C#N

| conformer | shape | ΔE (kJ/mol) |
| --- | --- | --- |
| 1 | C1-C2-C4-C5 -120°; C2-C4-C5-S6 57°; C4-C5-S6-H17 168° | 0.00 |
| 2 | C1-C2-C4-C5 99°; C2-C4-C5-S6 -63°; C4-C5-S6-H17 54° | 0.29 |
| 3 | C1-C2-C4-C5 -114°; C2-C4-C5-S6 66°; C4-C5-S6-H17 -47° | 0.64 |
| 4 | C1-C2-C4-C5 109°; C2-C4-C5-S6 173°; C4-C5-S6-H17 63° | 0.85 |
| 5 | C1-C2-C4-C5 108°; C2-C4-C5-S6 175°; C4-C5-S6-H17 175° | 1.79 |